**Bond strengths, computed (gas phase, 298.15 K, some bonds left out, ±0.5 kcal/mol)**

NCCOC(=O)C(N)C=O:

| bond | radicals formed | bond dissociation enthalpy (kcal/mol) |
| --- | --- | --- |
| N-H | [NH]C(C=O)C(=O)OCCN + hydrogen atom, [H] | 101.7 |
| N-H | [NH]CCOC(=O)C(N)C=O + hydrogen atom, [H] | 101.0 |
| C-O | NCC[O] + NC([C]=O)C=O | 100.8 |
| C-H | NC[CH]OC(=O)C(N)C=O + hydrogen atom, [H] | 99.6 |
| C-H | NCCOC(=O)C(N)[C]=O + hydrogen atom, [H] | 91.3 |
| C-H | N[CH]COC(=O)C(N)C=O + hydrogen atom, [H] | 91.1 |
| C-N | amino radical, [NH2] + [CH2]COC(=O)C(N)C=O | 87.2 |
| C-C | [CH2]N + [CH2]OC(=O)C(N)C=O | 84.0 |
| C-N | NCCOC(=O)[CH]C=O + amino radical, [NH2] | 78.3 |
| C-H | NCCOC(=O)[C](N)C=O + hydrogen atom, [H] | 70.2 |
| C-C | NCCO[C]=O + N[CH]C=O | 67.2 |
| C-C | N[CH]C(=O)OCCN + formyl radical, [CH]=O | 63.8 |

CCCC(O)CC(C)(C)C:

| bond | radicals formed | bond dissociation enthalpy (kcal/mol) |
| --- | --- | --- |
| O-H | CCCC([O])CC(C)(C)C + hydrogen atom, [H] | 104.4 |
| C-H | [CH2]C(C)(C)CC(O)CCC + hydrogen atom, [H] | 102.1 |
| C-H | [CH2]CCC(O)CC(C)(C)C + hydrogen atom, [H] | 101.4 |
| C-H | CC[CH]C(O)CC(C)(C)C + hydrogen atom, [H] | 99.7 |
| C-H | CCCC(O)[CH]C(C)(C)C + hydrogen atom, [H] | 98.5 |
| C-H | C[CH]CC(O)CC(C)(C)C + hydrogen atom, [H] | 97.6 |
| C-O | CCC[CH]CC(C)(C)C + hydroxyl radical, [OH] | 93.5 |
| C-H | CCC[C](O)CC(C)(C)C + hydrogen atom, [H] | 92.6 |
| C-C | ethyl radical, [CH2]C + [CH2]C(O)CC(C)(C)C | 88.9 |
| C-C | methyl radical, [CH3] + [CH2]CC(O)CC(C)(C)C | 88.3 |
| C-C | CCCC(O)C[C](C)C + methyl radical, [CH3] | 85.4 |
| C-C | [CH2]C(O)CCC + tert-butyl radical, C[C](C)C | 85.0 |
| C-C | CCC[CH]O + [CH2]C(C)(C)C | 84.9 |
| C-C | [CH2]CC + CC(C)(C)C[CH]O | 84.5 |

CC(=O)NC1NC(=O)NC1=O:

| bond | radicals formed | bond dissociation enthalpy (kcal/mol) |
| --- | --- | --- |
| N-H | CC(=O)NC1NC(=O)[N]C1=O + hydrogen atom, [H] | 120.2 |
| N-H | CC(=O)NC1[N]C(=O)NC1=O + hydrogen atom, [H] | 110.3 |
| N-H | CC(=O)[N]C1NC(=O)NC1=O + hydrogen atom, [H] | 108.6 |
| C-H | [CH2]C(=O)NC1NC(=O)NC1=O + hydrogen atom, [H] | 98.5 |
| C-N | acetyl radical, C[C]=O + [NH]C1NC(=O)NC1=O | 96.5 |
| C-C | methyl radical, [CH3] + O=[C]NC1NC(=O)NC1=O | 90.9 |
| C-N | CC([NH])=O + O=C1[CH]NC(=O)N1 | 83.1 |
| C-H | CC(=O)N[C]1NC(=O)NC1=O + hydrogen atom, [H] | 79.1 |